Calculated bond dissociation enthalpy by substituent (gas phase, 298.15 K, machine-learned potential, ±0.6 kcal/mol):

substituent,molecule,product,bond dissociation enthalpy (kcal/mol)
phenyl,CC(=O)NCNC(=O)NCc1ccccc1,CC(=O)NCNC([NH])=O + [CH2]c1ccccc1,79.9
cyano,CC(=O)NCNC(=O)NCC#N,CC(=O)NCNC([NH])=O + [CH2]C#N,81.7
formyl,CC(=O)NCNC(=O)NCC=O,CC(=O)NCNC([NH])=O + [CH2]C=O,85.8
methylthio,CSCNC(=O)NCNC(C)=O,[CH2]SC + CC(=O)NCNC([NH])=O,85.8
mercapto,CC(=O)NCNC(=O)NCS,CC(=O)NCNC([NH])=O + [CH2]S,86.8
acetyl,CC(=O)CNC(=O)NCNC(C)=O,[CH2]C(C)=O + CC(=O)NCNC([NH])=O,87.7
carboxy,CC(=O)NCNC(=O)NCC(=O)O,CC(=O)NCNC([NH])=O + [CH2]C(=O)O,87.8
methoxycarbonyl,COC(=O)CNC(=O)NCNC(C)=O,[CH2]C(=O)OC + CC(=O)NCNC([NH])=O,88.4
amino,CC(=O)NCNC(=O)NCN,CC(=O)NCNC([NH])=O + [CH2]N,89.1
cyclopropyl,CC(=O)NCNC(=O)NCC1CC1,CC(=O)NCNC([NH])=O + [CH2]C1CC1,89.9
carbamoyl,CC(=O)NCNC(=O)NCC(N)=O,CC(=O)NCNC([NH])=O + [CH2]C(N)=O,90.5
methyl,CCNC(=O)NCNC(C)=O,[CH2]C + CC(=O)NCNC([NH])=O,92.0
isopropyl,CC(=O)NCNC(=O)NCC(C)C,CC(=O)NCNC([NH])=O + [CH2]C(C)C,92.8
bromo,CC(=O)NCNC(=O)NCBr,CC(=O)NCNC([NH])=O + [CH2]Br,93.0
trifluoromethyl,CC(=O)NCNC(=O)NCC(F)(F)F,CC(=O)NCNC([NH])=O + [CH2]C(F)(F)F,93.5
tert-butyl,CC(=O)NCNC(=O)NCC(C)(C)C,CC(=O)NCNC([NH])=O + [CH2]C(C)(C)C,93.8
hydroxymethyl,CC(=O)NCNC(=O)NCCO,CC(=O)NCNC([NH])=O + [CH2]CO,94.6
hydroxy,CC(=O)NCNC(=O)NCO,CC(=O)NCNC([NH])=O + [CH2]O,95.3
methylsulfonyl,CC(=O)NCNC(=O)NCS(C)(=O)=O,CC(=O)NCNC([NH])=O + [CH2]S(C)(=O)=O,97.3
fluoro,CC(=O)NCNC(=O)NCF,CC(=O)NCNC([NH])=O + [CH2]F,98.1